Distorted molecules: calculated positions (Å) and forces (eV/Å, ±0.009); atoms in the order of the SMILES, hydrogens last

# C=C[C@@H](N/C=C\Oc1ccccc1)c1cccs1

Energy above the relaxed shape: 3.68 eV

atom	x (Å)	y (Å)	z (Å)	Fx (eV/Å)	Fy (eV/Å)	Fz (eV/Å)
C1	3.92	0.97	-1.34	0.34	-1.10	-1.11
C2	3.02	1.86	-1.02	-2.58	1.23	0.55
C3	1.46	1.80	-1.34	3.53	-3.21	3.54
N4	1.20	0.51	-1.91	-1.40	-3.17	-0.44
C5	-0.11	0.27	-2.44	4.64	8.55	-2.47
C6	-0.86	-0.70	-2.27	-4.17	-4.69	1.94
O7	-0.51	-1.71	-1.42	1.99	-1.70	-1.04
C8	-1.12	-2.00	-0.29	-1.77	0.43	3.51
C9	-1.89	-0.99	0.38	0.58	-0.53	-0.43
C10	-2.51	-1.20	1.64	3.69	-4.34	-2.41
C11	-2.25	-2.45	2.25	-1.02	0.29	-0.97
C12	-1.51	-3.47	1.54	-1.56	0.57	3.31
C13	-0.88	-3.31	0.38	-3.78	7.89	-0.09
C14	0.77	1.92	0.00	-2.54	4.02	-6.49
C15	0.91	1.41	1.14	0.90	-2.79	8.48
C16	-0.11	1.80	2.24	0.72	3.00	-11.57
C17	-1.02	2.59	1.54	-1.21	-0.61	3.84
S18	-0.75	2.92	-0.08	1.34	-0.59	-0.36
H19	4.94	1.15	-1.14	0.91	0.02	0.41
H20	3.68	0.12	-1.95	-0.09	-0.10	0.02
H21	3.28	2.71	-0.41	0.06	0.13	-0.12
H22	1.35	2.50	-2.06	-1.23	2.37	-1.62
H23	1.36	-0.31	-1.28	0.29	1.50	-0.51
H24	-0.44	1.13	-3.15	0.43	-1.70	1.15
H25	-1.84	-0.77	-2.65	-0.79	-0.08	-0.59
H26	-1.92	0.03	-0.05	-0.06	-0.71	0.01
H27	-2.98	-0.43	2.06	-2.03	2.73	1.88
H28	-2.81	-2.66	3.18	0.76	-0.18	-0.51
H29	-1.48	-4.40	2.09	0.28	-0.50	-0.02
H30	-0.35	-3.90	-0.14	3.76	-4.84	-3.20
H31	1.74	0.75	1.49	-0.58	0.61	-0.78
H32	-0.11	1.45	3.12	-0.20	-2.42	6.66
H33	-1.95	2.96	2.02	0.78	-0.06	-0.57

# CS(=O)(=O)/C=C/C=C\C=C/c1ccco1

Energy above the relaxed shape: 11.20 eV

atom	x (Å)	y (Å)	z (Å)	Fx (eV/Å)	Fy (eV/Å)	Fz (eV/Å)
C1	-4.54	-1.33	2.27	-7.92	3.24	19.29
S2	-3.68	-0.13	2.72	6.83	7.26	2.86
O3	-3.78	0.30	4.11	-0.38	-1.66	-1.33
O4	-3.96	0.95	1.79	0.34	-0.71	-0.48
C5	-1.88	-0.74	2.56	0.77	0.81	-1.97
C6	-1.08	-0.29	1.45	-8.95	1.56	0.99
C7	0.18	-0.60	1.12	3.45	-3.77	3.07
C8	0.90	-0.34	0.07	-2.62	3.35	-3.23
C9	0.45	0.55	-1.02	3.88	-0.78	0.81
C10	1.29	1.13	-1.94	-5.26	0.51	0.00
C11	2.54	0.87	-2.30	2.79	2.07	-5.70
C12	3.42	1.13	-3.37	-17.15	11.70	-5.87
C13	4.54	0.67	-3.49	9.41	-3.31	-0.45
C14	4.60	0.11	-2.32	0.00	-7.49	10.12
O15	3.22	0.13	-1.64	8.29	-5.46	4.87
H16	-4.28	-2.41	3.04	-0.55	3.28	-1.08
H17	-4.43	-1.84	1.65	2.94	-11.78	-18.32
H18	-5.60	-1.10	2.60	1.06	-0.31	-0.89
H19	-1.55	-1.43	3.40	-0.35	1.02	-1.07
H20	-1.80	0.37	0.65	2.20	-1.61	2.29
H21	0.72	-1.31	1.83	-0.84	1.13	-0.51
H22	1.89	-0.52	0.09	3.33	-1.27	-0.18
H23	-0.43	1.07	-1.00	-2.76	0.55	0.35
H24	0.73	1.72	-2.63	-0.17	0.97	-0.54
H25	2.82	1.97	-4.10	2.12	-2.21	1.12
H26	5.44	0.71	-4.06	-0.02	0.48	-1.07
H27	5.10	-0.70	-1.51	-0.42	2.40	-3.10